Calculated enthalpies of homolysis of CSc1nnccc1C (isolated molecules, 298.15 K, from a machine-learned potential, ±2 kJ/mol)

| bond | radicals formed | enthalpy of homolysis (kJ/mol) |
| --- | --- | --- |
| C-H | CSc1nnc[c]c1C + hydrogen atom, [H] | 467.1 |
| C-H | CSc1nn[c]cc1C + hydrogen atom, [H] | 456.1 |
| C-C | CSc1[c]ccnn1 + methyl radical, [CH3] | 436.8 |
| C-H | [CH2]Sc1nnccc1C + hydrogen atom, [H] | 399.4 |
| C-H | [CH2]c1ccnnc1SC + hydrogen atom, [H] | 379.7 |
| C-S | C[S] + Cc1[c]nncc1 | 360.4 |
| C-S | methyl radical, [CH3] + Cc1ccnnc1[S] | 317.0 |